Conformers, calculated (isolated molecules, atoms numbered as in the SMILES, hydrogens last, from a machine-learned potential, ±0.4 kJ/mol)

FC(F)(F)O[C@@H]1SC[C@H]2CNCC[C@H]2S1

| conformer | shape | energy above the lowest (kJ/mol) |
| --- | --- | --- |
| 1 | F1-C2-O5-C6 57°; C2-O5-C6-S7 -111° | 0.0 |
| 2 | F1-C2-O5-C6 -57°; C2-O5-C6-S7 -136° | 9.6 |
| 3 | F1-C2-O5-C6 -60°; C2-O5-C6-S7 -115° | 10.5 |
| 4 | F1-C2-O5-C6 -179°; C2-O5-C6-S7 -126° | 11.0 |
| 5 | F1-C2-O5-C6 179°; C2-O5-C6-S7 -114° | 11.3 |

FC(F)(F)O[C@@H]1SCC[C@@H]1/C=C/c1ccccc1

| conformer | shape | energy above the lowest (kJ/mol) |
| --- | --- | --- |
| 1 | F1-C2-O5-C6 176°; C2-O5-C6-S7 -94°; C9-C10-C11-C12 120°; C11-C12-C13-C14 163° | 0.0 |
| 2 | F1-C2-O5-C6 176°; C2-O5-C6-S7 -100°; C9-C10-C11-C12 7°; C11-C12-C13-C14 19° | 4.5 |
| 3 | F1-C2-O5-C6 177°; C2-O5-C6-S7 -94°; C9-C10-C11-C12 3°; C11-C12-C13-C14 160° | 5.2 |
| 4 | F1-C2-O5-C6 -64°; C2-O5-C6-S7 -90°; C9-C10-C11-C12 -143°; C11-C12-C13-C14 -167° | 10.1 |

FC(F)(F)O[C@@H]1SCC[C@@H]1/C=C\c1ccccc1

| conformer | shape | energy above the lowest (kJ/mol) |
| --- | --- | --- |
| 1 | F1-C2-O5-C6 178°; C2-O5-C6-S7 -94°; C9-C10-C11-C12 128°; C11-C12-C13-C14 -135° | 0.0 |
| 2 | F1-C2-O5-C6 175°; C2-O5-C6-S7 -98°; C9-C10-C11-C12 129°; C11-C12-C13-C14 45° | 0.0 |
| 3 | F1-C2-O5-C6 176°; C2-O5-C6-S7 -96°; C9-C10-C11-C12 114°; C11-C12-C13-C14 137° | 0.1 |
| 4 | F1-C2-O5-C6 55°; C2-O5-C6-S7 -96°; C9-C10-C11-C12 132°; C11-C12-C13-C14 -82° | 4.5 |

FC(F)(F)O[C@@H]1SCC[C@H]1/C=C\c1ccccc1

| conformer | shape | energy above the lowest (kJ/mol) |
| --- | --- | --- |
| 1 | F1-C2-O5-C6 176°; C2-O5-C6-S7 -96°; C9-C10-C11-C12 -136°; C11-C12-C13-C14 -42° | 0.0 |
| 2 | F1-C2-O5-C6 56°; C2-O5-C6-S7 -89°; C9-C10-C11-C12 -119°; C11-C12-C13-C14 -46° | 2.9 |
| 3 | F1-C2-O5-C6 62°; C2-O5-C6-S7 -134°; C9-C10-C11-C12 -110°; C11-C12-C13-C14 41° | 3.6 |
| 4 | F1-C2-O5-C6 55°; C2-O5-C6-S7 -92°; C9-C10-C11-C12 -66°; C11-C12-C13-C14 -49° | 7.0 |
| 5 | F1-C2-O5-C6 -177°; C2-O5-C6-S7 -139°; C9-C10-C11-C12 -76°; C11-C12-C13-C14 124° | 8.7 |

FC(F)(F)O[C@@H]1SCC[C@H]2CCCC[C@@H]21

| conformer | shape | energy above the lowest (kJ/mol) |
| --- | --- | --- |
| 1 | F1-C2-O5-C6 -65°; C2-O5-C6-S7 -99°; O5 on C6 axial; C11 on C10 equatorial; C14 on C15 equatorial; C9 on C10 equatorial; C6 on C15 equatorial | 0.0 |
| 2 | F1-C2-O5-C6 54°; C2-O5-C6-S7 -95° | 18.0 |

FC(F)(F)O[C@@H]1SCC[C@H]2NCC[C@@H]12

| conformer | shape | energy above the lowest (kJ/mol) |
| --- | --- | --- |
| 1 | F1-C2-O5-C6 56°; C2-O5-C6-S7 -101°; O5 on C6 axial; N11 on C10 equatorial; C13 on C14 axial | 0.0 |
| 2 | F1-C2-O5-C6 -63°; C2-O5-C6-S7 -101°; O5 on C6 equatorial; N11 on C10 axial; C13 on C14 equatorial | 0.4 |
| 3 | F1-C2-O5-C6 37°; C2-O5-C6-S7 -166°; O5 on C6 axial; N11 on C10 equatorial; C13 on C14 axial | 7.2 |
| 4 | F1-C2-O5-C6 177°; C2-O5-C6-S7 -94° | 9.2 |
| 5 | F1-C2-O5-C6 -168°; C2-O5-C6-S7 78° | 12.9 |